Reaction thermochemistry (computed, gas phase, 298.15 K, machine-learned potential, ±0.8 kcal/mol):

reaction: type | ΔH (kcal/mol) | ΔG (kcal/mol)
CC(=O)Nc1nc(-c2ccccc2)cs1 + O ⇌ CC(=O)O + Nc1nc(-c2ccccc2)cs1: hydrolysis of the C(=O)-N bond | 2.8 | 1.2
NC(=O)COC(=O)CC=O + O ⇌ N + O=CCC(=O)OCC(=O)O: hydrolysis of the C(=O)-N bond | 4.6 | 3.9
CN(C)C1CCC(CN)CC1Cc1ccccc1 + O[N+](=O)[O-] ⇌ CN(C)C1CCC(CN)CC1Cc1cccc([N+](=O)[O-])c1 + O: nitration of the aromatic ring with nitric acid | -32.5 | -30.1